# Conformers, calculated (isolated molecules, atoms numbered as in the SMILES, hydrogens last, ±0.4 kJ/mol)

## CO[C@@H]1O[C@@](N)(C(=O)O)[C@H]([N+](=O)[O-])C[C@](N)(O)[C@@H]1Cl

conformer: shape, ΔE (kJ/mol)
- 1: C1-O2-C3-O4 -71°; O4-C5-N6-H24 -96°; O4-C5-C7-O8 58°; C5-C7-O9-H26 -5°; C5-C10-N11-O12 -98°; hydrogen bond O9-H···N6 1.93 Å, 0.0
- 2: C1-O2-C3-O4 -67°; O4-C5-N6-H24 133°; O4-C5-C7-O8 -114°; C5-C7-O9-H26 180°; C5-C10-N11-O12 72°, 13.3
- 3: C1-O2-C3-O4 -67°; O4-C5-N6-H24 107°; O4-C5-C7-O8 -119°; C5-C7-O9-H26 178°; C5-C10-N11-O12 83°; hydrogen bond N6-H···O8 2.15 Å; hydrogen bond O17-H···O2 2.09 Å, 13.6
- 4: C1-O2-C3-O4 -69°; O4-C5-N6-H24 -101°; O4-C5-C7-O8 63°; C5-C7-O9-H26 -7°; C5-C10-N11-O12 80°; hydrogen bond N6-H···O13 2.29 Å; hydrogen bond O9-H···N6 1.92 Å, 24.2

## CN(C)c1cnc(P(C)C)nc1CC[C@@H]1CC[C@@H](C=O)C1

- 1: C1-N2-C4-C5 109°; N6-C7-P8-C9 130°; N11-C12-C13-C14 55°; C12-C13-C14-C15 57°; C13-C14-C15-C16 177°, 0.0
- 2: C1-N2-C4-C5 102°; N6-C7-P8-C9 44°; N11-C12-C13-C14 94°; C12-C13-C14-C15 -59°; C13-C14-C15-C16 -62°, 5.0
- 3: C1-N2-C4-C5 -19°; N6-C7-P8-C9 -138°; N11-C12-C13-C14 57°; C12-C13-C14-C15 59°; C13-C14-C15-C16 178°, 6.2
- 4: C1-N2-C4-C5 102°; N6-C7-P8-C9 134°; N11-C12-C13-C14 90°; C12-C13-C14-C15 -62°; C13-C14-C15-C16 -63°, 6.7
- 5: C1-N2-C4-C5 102°; N6-C7-P8-C9 -38°; N11-C12-C13-C14 91°; C12-C13-C14-C15 180°; C13-C14-C15-C16 -179°, 12.2

## C[C@@](Cl)(Oc1nnc(C(=O)O)[nH]1)S(=O)(=O)Nc1nnn[nH]1

- 1: C1-C2-O4-C5 -179°; C2-O4-C5-N6 -16°; N7-C8-C9-O10 -180°; C8-C9-O11-H25 0°; C1-C2-S13-O14 -90°; hydrogen bond O11-H···N7 2.23 Å; hydrogen bond N16-H···N6 1.95 Å; hydrogen bond N21-H···O15 2.18 Å, 0.0
- 2: C1-C2-O4-C5 63°; C2-O4-C5-N6 6°; N7-C8-C9-O10 -180°; C8-C9-O11-H25 0°; C1-C2-S13-O14 79°; hydrogen bond O11-H···N7 2.23 Å; hydrogen bond N16-H···N6 1.96 Å; hydrogen bond N21-H···O14 2.22 Å, 12.8
- 3: C1-C2-O4-C5 63°; C2-O4-C5-N6 7°; N7-C8-C9-O10 179°; C8-C9-O11-H25 180°; C1-C2-S13-O14 79°; hydrogen bond N16-H···N6 1.94 Å; hydrogen bond N21-H···O14 2.21 Å, 16.8
- 4: C1-C2-O4-C5 -63°; C2-O4-C5-N6 9°; N7-C8-C9-O10 179°; C8-C9-O11-H25 0°; C1-C2-S13-O14 -49°; hydrogen bond O11-H···N7 2.20 Å; hydrogen bond N21-H···O15 2.22 Å, 21.9
- 5: C1-C2-O4-C5 -164°; C2-O4-C5-N6 -22°; N7-C8-C9-O10 1°; C8-C9-O11-H25 179°; C1-C2-S13-O14 108°; hydrogen bond N16-H···N6 2.04 Å, 31.8

## COC(=O)[C@@H]1C[C@@](C)(N(C)O)C[C@@H](OC)N1

- 1: C1-O2-C3-O4 1°; O2-C3-C5-C6 163°; C6-C7-N9-C10 -81°; C7-N9-O11-H29 -98°; C12-C13-O14-C15 -91°; C3 on C5 equatorial; C8 on C7 equatorial; N9 on C7 axial; O14 on C13 axial; hydrogen bond O11-H···O14 2.08 Å, 0.0
- 2: C1-O2-C3-O4 1°; O2-C3-C5-C6 -45°; C6-C7-N9-C10 -66°; C7-N9-O11-H29 -119°; C12-C13-O14-C15 -69°, 15.9
- 3: C1-O2-C3-O4 3°; O2-C3-C5-C6 -142°; C6-C7-N9-C10 -171°; C7-N9-O11-H29 121°; C12-C13-O14-C15 -167°, 18.2
- 4: C1-O2-C3-O4 1°; O2-C3-C5-C6 164°; C6-C7-N9-C10 -66°; C7-N9-O11-H29 -119°; C12-C13-O14-C15 -68°, 18.7

## COC(=O)[C@@H]1C[C@](C)(N(C)O)C[C@@H](OC)N1

- 1: C1-O2-C3-O4 -1°; O2-C3-C5-C6 -84°; C6-C7-N9-C10 178°; C7-N9-O11-H29 -117°; C12-C13-O14-C15 -170°; C3 on C5 equatorial; C8 on C7 axial; N9 on C7 equatorial; O14 on C13 axial, 0.0
- 2: C1-O2-C3-O4 1°; O2-C3-C5-C6 -43°; C6-C7-N9-C10 -60°; C7-N9-O11-H29 -115°; C12-C13-O14-C15 -173°; C3 on C5 equatorial; C8 on C7 axial; N9 on C7 equatorial; O14 on C13 axial, 3.3
- 3: C1-O2-C3-O4 -1°; O2-C3-C5-C6 -86°; C6-C7-N9-C10 -58°; C7-N9-O11-H29 -115°; C12-C13-O14-C15 -169°; C3 on C5 equatorial; C8 on C7 axial; N9 on C7 equatorial; O14 on C13 axial, 7.3

## COC(=O)[C@@H]1C[C@](C)(N(C)O)C[C@H](OC)N1

- 1: C1-O2-C3-O4 -1°; O2-C3-C5-C6 -88°; C6-C7-N9-C10 179°; C7-N9-O11-H29 -118°; C12-C13-O14-C15 169°; C3 on C5 equatorial; C8 on C7 axial; N9 on C7 equatorial; O14 on C13 equatorial, 0.0
- 2: C1-O2-C3-O4 -1°; O2-C3-C5-C6 -87°; C6-C7-N9-C10 65°; C7-N9-O11-H29 114°; C12-C13-O14-C15 168°; C3 on C5 equatorial; C8 on C7 axial; N9 on C7 equatorial; O14 on C13 equatorial, 1.3
- 3: C1-O2-C3-O4 1°; O2-C3-C5-C6 -37°; C6-C7-N9-C10 66°; C7-N9-O11-H29 116°; C12-C13-O14-C15 -57°; C3 on C5 equatorial; C8 on C7 axial; N9 on C7 equatorial; O14 on C13 equatorial, 9.0
- 4: C1-O2-C3-O4 1°; O2-C3-C5-C6 165°; C6-C7-N9-C10 65°; C7-N9-O11-H29 117°; C12-C13-O14-C15 80°; C3 on C5 equatorial; C8 on C7 axial; N9 on C7 equatorial; O14 on C13 equatorial, 11.5